Computed positions (Å), relaxed molecules. Atoms in the order of the SMILES, hydrogens last

atom,x (Å),y (Å),z (Å)
F1,1.457,-3.510,0.400
C2,1.043,-2.184,0.330
C3,2.081,-1.330,0.976
C4,2.046,0.005,1.095
C5,0.977,0.870,0.608
N6,-0.056,0.412,0.012
C7,-1.029,1.354,-0.417
C8,-1.767,1.023,-1.686
C9,-2.464,0.905,-0.364
H10,0.901,-1.926,-0.719
H11,0.080,-2.100,0.830
H12,2.927,-1.873,1.376
H13,2.872,0.500,1.590
H14,1.100,1.944,0.777
H15,-0.822,2.400,-0.213
H16,-1.474,0.109,-2.177
H17,-2.031,1.843,-2.335
H18,-2.634,-0.087,0.023
H19,-3.205,1.645,-0.106

Bonds of each atom but hydrogen, with their lengths:
F1: C2 1.391
C2: F1 1.391, C3 1.491, H10 1.090, H11 1.088
C3: C2 1.491, C4 1.341, H12 1.082
C4: C3 1.341, C5 1.459, H13 1.083
C5: C4 1.459, N6 1.278, H14 1.094
N6: C5 1.278, C7 1.421
C7: N6 1.421, C8 1.505, C9 1.505, H15 1.086
C8: C7 1.505, C9 1.499, H16 1.078, H17 1.079
C9: C7 1.505, C8 1.499, H18 1.078, H19 1.079

Double bonds: C3=C4, C5=N6

SMILES: FC/C=C\C=N\C1CC1

---

atom,x (Å),y (Å),z (Å)
N1,0.352,2.518,-1.716
C2,0.288,1.833,-0.786
C3,0.184,0.899,0.351
O4,0.247,1.659,1.534
C5,-1.153,0.143,0.284
C6,-1.412,-0.546,-1.024
C7,-2.122,-1.820,-1.076
O8,-0.703,-1.773,-1.242
C9,1.360,-0.072,0.289
C10,2.657,0.321,0.822
O11,1.763,-0.520,1.582
H12,0.601,1.056,2.202
H13,-1.153,-0.590,1.093
H14,-1.943,0.870,0.478
H15,-1.452,0.091,-1.901
H16,-2.455,-2.273,-0.150
H17,-2.676,-2.087,-1.965
H18,1.291,-0.844,-0.464
H19,3.544,-0.182,0.465
H20,2.783,1.317,1.222

Bonds of each atom but hydrogen, with their lengths:
N1: C2 1.157
C2: N1 1.157, C3 1.475
C3: C2 1.475, O4 1.408, C5 1.537, C9 1.526
O4: C3 1.408, H12 0.967
C5: C3 1.537, C6 1.501, H13 1.092, H14 1.091
C6: C5 1.501, C7 1.459, O8 1.434, H15 1.085
C7: C6 1.459, O8 1.429, H16 1.083, H17 1.081
O8: C6 1.434, C7 1.429
C9: C3 1.526, C10 1.456, O11 1.427, H18 1.081
C10: C9 1.456, O11 1.444, H19 1.080, H20 1.081
O11: C9 1.427, C10 1.444

Triple bond: N1#C2

SMILES: N#C[C@@](O)(C[C@@H]1CO1)[C@H]1CO1